Bond strengths of CC(C)C1C=CC1, computed (isolated molecules, 298.15 K, machine-learned potential, ±0.4 kcal/mol)

bond	radicals formed	bond dissociation enthalpy (kcal/mol)
C-C	C[CH]C + [CH]1C=CC1	79.5
C-C	[CH3] + C[CH]C1C=CC1	88.4
C-H	CC(C)[C]1C=CC1 + [H]	89.4
C-H	CC(C)C1[CH]C=C1 + [H]	91.0
C-H	C[C](C)C1C=CC1 + [H]	96.9
C-H	[CH2]C(C)C1C=CC1 + [H]	101.7
C-H	CC(C)C1[C]=CC1 + [H]	111.1
C-H	CC(C)C1C=[C]C1 + [H]	111.1